Calculated reaction thermochemistry (isolated molecules, 298.15 K, ±0.7 kcal/mol)

| reaction | ΔH (kcal/mol) | Gibbs energy of reaction (kcal/mol) |
| --- | --- | --- |
| CCC1CC(C(C)=O)OC1=O + ClCl (chlorine) = CC(=O)C1CC(C(C)Cl)C(=O)O1 + Cl (hydrogen chloride) | -30.7 | -29.7 |
| COC(O)C(=O)Cc1cccs1 + O[N+](=O)[O-] (nitric acid) = COC(O)C(=O)Cc1ccc([N+](=O)[O-])s1 + O (water) | -26.2 | -24.6 |
| OCCPCCO + C (methane) = CCPCCO + CO (methanol) | 7.8 | 4.2 |
| CS(=O)(=O)NC(=O)NC1CC1 + O (water) = CS(=O)(=O)NC(=O)O + NC1CC1 (aminocyclopropane) | 8.0 | 6.5 |
| CS(=O)(=O)c1ccc(C2CC2)cc1Br + O[N+](=O)[O-] (nitric acid) = CS(=O)(=O)c1ccc(C2CC2)c([N+](=O)[O-])c1Br + O (water) | -21.6 | -20.4 |
| O=C1CC(Br)CN1C(F)(F)F + ClCl (chlorine) = O=C1CC(Br)C(Cl)N1C(F)(F)F + Cl (hydrogen chloride) | -30.5 | -29.7 |
| CCC(=O)c1cccc([N+](=O)[O-])c1 + C (methane) = CCC (propane) + O=Cc1cccc([N+](=O)[O-])c1 | 9.7 | 8.0 |
| [N-]=[N+]=CC(=O)Cc1ccco1 + O (water) = [N-]=[N+]=CC(O)(O)Cc1ccco1 | 3.2 | 15.1 |